**Geometry (calculated, isolated molecules, Å, at the energy minimum)**

24
C8H12ClNOSi
C -0.2752 2.0399 1.1660
Cl 1.0894 -4.0993 0.0156
C 1.6442 -2.5391 0.3437
C 1.0440 -1.3209 0.4239
H 1.3847 1.2123 -1.5388
H 4.1437 -0.7300 0.9210
O 2.9850 -2.4042 0.5438
H -0.4869 3.0730 0.8836
H -1.1920 -2.7944 0.7695
N 2.0585 -0.3866 0.6726
C -0.3491 -0.9027 0.2616
H 0.0782 0.6339 -2.5798
H -2.8021 0.3639 -1.4508
H 0.7790 1.9613 1.4269
Si -0.6922 0.8847 -0.2368
H -2.7341 2.0528 -0.9512
C -1.3564 -1.7709 0.4578
C -2.5112 1.0311 -0.6386
H -3.1382 0.8097 0.2259
H 0.1203 2.3225 -2.0719
H -0.8661 1.8075 2.0529
C 0.3190 1.2990 -1.7493
H -2.3849 -1.4688 0.3165
C 3.1425 -1.0748 0.7360

Structure: C=C(c1ncoc1Cl)[Si](C)(C)C

41
C14H17BN6O3
H -2.7410 1.1174 -1.1938
O -0.8542 3.1512 -2.7492
C 4.9508 1.1626 -0.2134
H -1.2446 3.1238 -3.6254
C 2.4083 0.6633 -0.9340
C -0.9928 0.0545 0.5924
H 4.2818 1.1729 1.8391
H 1.6116 0.0484 2.1501
H 5.2829 1.0828 -2.3353
C 4.0017 1.0595 0.8002
N -2.2981 -4.0619 -1.2655
H -3.2833 -0.4715 -1.9876
C 4.5546 1.0087 -1.5384
C -2.6816 0.0396 -1.2502
C 0.2889 1.7387 -1.5078
H -1.2493 1.1172 0.5253
H -3.8543 -0.3229 4.1658
H 0.7287 -0.2788 -1.9423
C 2.6945 0.8006 0.4244
O -2.9261 -0.3598 3.9244
N -2.6251 -2.8084 -1.3967
C -1.8001 -2.1013 -0.5744
B -2.7637 -0.3057 2.5708
C -1.2825 -0.4142 2.0287
C 0.4965 -0.0866 0.2547
H -0.8682 -4.9400 -0.1042
H -0.9602 -1.4537 2.1412
H 0.7537 -1.1473 0.2784
C -1.8565 -0.6394 -0.4408
H -3.7031 -0.1742 0.8637
N -1.3112 -4.0842 -0.3916
N -0.3353 1.8520 -2.6105
H 5.9886 1.3570 0.0148
C 0.9268 0.4350 -1.1443
O -3.8852 -0.1734 1.8076
H 0.3775 2.5935 -0.8380
H 1.0417 1.5981 1.5433
C 1.4465 0.6259 1.2422
H -0.6553 0.1538 2.7189
N -0.9571 -2.8989 0.0758
N 3.2935 0.7658 -1.9182

Structure: C=C(c1nn[nH]n1)[C@@H](CB(O)O)[C@@H]1Cc2cccnc2[C@@H]1/C=N/O

41
C14H17BN6O3
C -2.9592 3.7730 -0.8059
N -2.0351 3.2405 0.0046
H -1.7473 -2.3561 4.1329
C 0.9670 2.1684 0.0691
C -1.4157 2.1624 -0.4614
B 2.0356 -3.0739 -0.9307
H -1.2714 -0.4586 -2.3746
H 1.2041 -4.0580 0.5146
H -3.4754 4.6449 -0.4260
C -2.5997 2.1449 -2.5366
N -0.1407 -3.0850 1.6512
C 0.2425 -1.8079 1.9230
C -0.3204 1.4254 0.2791
C 1.2305 -1.0438 1.1401
H 3.8407 -3.5341 -1.4387
N -1.0111 -3.4246 2.5668
C 0.8259 -2.0803 -1.1576
N 1.7299 2.6947 0.9457
H -1.1584 -0.5161 0.0035
C -1.6476 1.5771 -1.7074
H 1.9053 2.9677 2.7716
O 3.1615 -2.9017 -1.6843
O 2.0122 -4.0786 -0.0160
N -1.1278 -2.3694 3.3404
H 2.4751 -0.7428 2.8140
N -0.3811 -1.3329 2.9974
H 3.0349 0.0308 1.2256
C 0.9369 -0.7878 -0.3220
H 1.7815 -0.2089 -0.7065
H 0.7885 -1.7962 -2.2107
H -0.5237 1.3409 1.3429
H -4.0317 3.7537 -2.6606
H -2.8230 1.7311 -3.5109
C -0.7639 0.3762 -1.8937
O 1.2601 2.4865 2.2496
H 1.3133 2.3292 -0.9466
H 0.1066 0.6256 -2.5092
C -3.2710 3.2703 -2.0650
C 2.3076 -0.5621 1.7619
H -0.1191 -2.5762 -0.9228
C -0.3363 0.0517 -0.4472

Structure: C=C(c1nn[nH]n1)[C@@H](CB(O)O)[C@@H]1Cc2cccnc2[C@@H]1/C=N\O

23
C6H10N4O3
H 1.4447 0.6091 2.6137
H 1.6325 -2.0032 1.3408
C -0.4250 0.5969 0.7026
N 0.9534 0.4754 0.5965
H -1.9214 -1.1394 -3.6802
H 2.7334 0.0919 1.5413
N 1.4393 -1.4054 2.1339
O 1.5787 -1.0921 -1.1121
H -2.1914 0.7600 1.8139
H 0.6734 -1.2685 -1.3976
C 1.6752 -0.0285 1.7626
N -1.1359 -0.2688 -1.5610
H 1.1242 0.9024 -1.4185
C 1.5852 0.2522 -0.6755
C -2.0550 0.1613 -2.3657
H -0.6525 0.5597 2.8215
O -2.6849 1.2518 -1.9790
H 0.4687 -1.5438 2.3818
O -2.4454 -0.3487 -3.5151
C -1.1227 0.6331 1.8538
H 2.6320 0.5273 -0.5758
C -1.2093 0.6704 -0.5469
N -2.0971 1.6069 -0.7351

Structure: C=C(c1noc(O)n1)N(CN)CO

37
C12H21N3O
C 0.8412 -0.0780 -0.8653
H -1.1490 -2.6118 -3.4737
N -2.4973 2.5622 0.5212
N 1.3170 0.9754 -1.4898
H 3.0851 1.1247 1.6785
C 0.9245 -0.1812 0.6088
H 1.5428 0.1845 3.3363
H -1.8793 1.1597 1.9170
C -1.5684 1.5097 0.9318
C -0.4265 -3.0680 -2.7815
H 1.0610 -2.2807 0.4918
H 1.1119 -1.5679 2.1961
H -2.2477 2.8971 -0.4008
H 0.5295 -3.1734 -3.2904
H -2.2961 -1.7324 -1.4017
C 0.9267 1.0905 1.4546
H -0.2070 0.1994 3.1034
H 0.3724 -0.7329 -4.0320
H 0.1039 2.4620 0.0069
H -1.3528 -1.6631 0.1034
C -0.1612 2.0768 0.9929
C 0.5533 -0.4376 -3.0149
C 0.3195 -1.0311 -1.8161
H 0.6520 1.6918 3.4975
C 1.0377 -1.4100 1.1316
H -1.8191 -3.2280 -0.5677
H -0.1606 2.9285 1.6766
H -1.5813 0.6411 0.2619
C -1.5022 -2.2171 -0.8185
H -3.4387 2.1996 0.4525
C 2.2909 1.7862 1.3307
H 2.2961 2.6842 1.9509
N -0.2529 -2.2885 -1.5695
H -0.7910 -4.0571 -2.5133
C 0.7107 0.7612 2.9329
H 2.4984 2.0711 0.3029
O 1.1567 0.7530 -2.8449

Structure: C=C(c1nocc1N(C)C)C(C)(C)CCN

17
C4H5N3O3S2
C -0.2385 0.0531 0.7839
C 0.2376 1.7730 -1.1536
C -0.5779 0.8865 -0.3778
N -0.5136 2.3336 -2.0617
O 0.8541 -2.0969 1.7151
H -0.7108 -3.0574 -0.0491
N -1.7958 0.9310 -0.8428
H 0.1366 -2.4645 -1.3994
S 1.9065 2.2356 -0.9587
H -0.3302 -0.3173 2.8444
C -0.5965 0.3434 2.0327
S 0.7016 -1.4112 0.4769
O -1.7741 1.8227 -1.8707
H 2.3020 1.0164 -0.5663
O 1.8293 -1.0236 -0.3155
N -0.2757 -2.2684 -0.5007
H -1.1545 1.2440 2.2432

Structure: C=C(c1nonc1S)S(N)(=O)=O